# Reaction enthalpies from bond strengths, calculated (isolated molecules, 298.15 K, bond dissociation enthalpies in kcal/mol, ±0.5 kcal/mol)

CP(C)CN=C=O + C → CC(N=C=O)P(C)C + [H][H]: ΔH 9.7 kcal/mol
  broken: C-H in CP(C)CN=C=O 90.6, C-H in C 104.7
  formed: C-C in CC(N=C=O)P(C)C 81.5, H-H in [H][H] 104.1

CCCSSC + CCl → CC + CSSCCCl: ΔH -1.6 kcal/mol
  broken: C-C in CCCSSC 88.5, C-Cl in CCl 83.6
  formed: C-C in CC 90.0, C-Cl in CSSCCCl 83.7

CC(O)(O)[N+](=O)[O-] + F → CC(O)(O)F + O=[NH+][O-]: ΔH 3.8 kcal/mol
  broken: C-N in CC(O)(O)[N+](=O)[O-] 61.5, F-H in F 136.3
  formed: C-F in CC(O)(O)F 123.6, N-H in O=[NH+][O-] 70.4